Conformers, calculated (isolated molecules, atoms numbered as in the SMILES, hydrogens last, machine-learned potential, ±0.4 kJ/mol)

**O=Cc1ccc(S)cc1C1CC1**

conformer,shape,relative energy (kJ/mol)
1,O1-C2-C3-C4 0°; C5-C6-S7-H16 1°; C8-C9-C10-C11 106°,0.00
2,O1-C2-C3-C4 0°; C5-C6-S7-H16 180°; C8-C9-C10-C11 -107°,0.37
3,O1-C2-C3-C4 -1°; C5-C6-S7-H16 0°; C8-C9-C10-C11 -142°,13.90

**OCc1ccc(-c2ccccc2)cc1F**

conformer,shape,relative energy (kJ/mol)
1,H16-O1-C2-C3 66°; O1-C2-C3-C4 114°; C5-C6-C7-C8 -38°,0.00
2,H16-O1-C2-C3 -180°; O1-C2-C3-C4 -4°; C5-C6-C7-C8 -39°,2.24
3,H16-O1-C2-C3 -60°; O1-C2-C3-C4 -59°; C5-C6-C7-C8 141°,3.08

**Sc1ccc(C2CC2)c(-c2ccccc2)c1**

conformer,shape,relative energy (kJ/mol)
1,H17-S1-C2-C3 -179°; C4-C5-C6-C7 -47°; C5-C9-C10-C11 -127°,0.00
2,H17-S1-C2-C3 -1°; C4-C5-C6-C7 -48°; C5-C9-C10-C11 -127°,0.13

**Brc1cocc1Cc1ccccc1**

conformer,shape,relative energy (kJ/mol)
1,C5-C6-C7-C8 1°; C6-C7-C8-C9 -89°,0.00
2,C5-C6-C7-C8 114°; C6-C7-C8-C9 -45°,1.53
3,C5-C6-C7-C8 -87°; C6-C7-C8-C9 -82°,4.74
4,C5-C6-C7-C8 -60°; C6-C7-C8-C9 -67°,6.39

**C#Cc1cocc1C(C)=O**

conformer,shape,relative energy (kJ/mol)
1,C6-C7-C8-C9 -180°,0.00
2,C6-C7-C8-C9 0°,4.97

16
C#Cc1cocc1C(C)=O conformer 1, 0.00 kJ/mol
C 1.666 -1.296 1.930
C 0.730 -1.130 1.186
C -0.377 -0.953 0.315
C -1.390 -1.846 0.152
O -2.296 -1.389 -0.747
C -1.859 -0.184 -1.169
C -0.689 0.154 -0.565
C 0.022 1.425 -0.836
C 1.313 1.689 -0.116
O -0.447 2.219 -1.628
H 2.491 -1.442 2.582
H -1.587 -2.806 0.592
H -2.463 0.329 -1.894
H 1.697 2.656 -0.423
H 1.154 1.668 0.962
H 2.035 0.905 -0.341

16
C#Cc1cocc1C(C)=O conformer 2, 4.97 kJ/mol
C -0.564 -3.396 -0.183
C -0.651 -2.215 -0.408
C -0.779 -0.831 -0.695
C -1.623 -0.284 -1.609
O -1.500 1.070 -1.635
C -0.560 1.394 -0.721
C -0.071 0.283 -0.105
C 0.968 0.245 0.942
C 1.544 1.567 1.386
O 1.338 -0.807 1.420
H -0.470 -4.431 0.033
H -2.339 -0.713 -2.284
H -0.342 2.441 -0.618
H 2.298 1.387 2.145
H 1.992 2.089 0.540
H 0.759 2.203 1.793

**C#Cc1cocc1C(C)C**

conformer,shape,relative energy (kJ/mol)
1,C6-C7-C8-C9 -118°,0.00
2,C6-C7-C8-C9 -62°,4.15